# Effects of one substituent (calculated, isolated molecules)

## Length of the C-N bond

substituent: molecule; length of the C-N bond (Å)
nitro: O=[N+]([O-])CNS(=O)(=O)c1cccc(C(F)(F)F)c1; 1.414
bromo: O=S(=O)(NCBr)c1cccc(C(F)(F)F)c1; 1.415
fluoro: O=S(=O)(NCF)c1cccc(C(F)(F)F)c1; 1.417
chloro: O=S(=O)(NCCl)c1cccc(C(F)(F)F)c1; 1.420
dimethylamino: CN(C)CNS(=O)(=O)c1cccc(C(F)(F)F)c1; 1.448
formyl: O=CCNS(=O)(=O)c1cccc(C(F)(F)F)c1; 1.448
acetyl: CC(=O)CNS(=O)(=O)c1cccc(C(F)(F)F)c1; 1.451
carbamoyl: NC(=O)CNS(=O)(=O)c1cccc(C(F)(F)F)c1; 1.451
cyano: N#CCNS(=O)(=O)c1cccc(C(F)(F)F)c1; 1.452
mercapto: O=S(=O)(NCS)c1cccc(C(F)(F)F)c1; 1.457
aminomethyl: NCCNS(=O)(=O)c1cccc(C(F)(F)F)c1; 1.458
hydroxymethyl: O=S(=O)(NCCO)c1cccc(C(F)(F)F)c1; 1.458
methylthio: CSCNS(=O)(=O)c1cccc(C(F)(F)F)c1; 1.458
H: CNS(=O)(=O)c1cccc(C(F)(F)F)c1; 1.459
ethynyl: C#CCNS(=O)(=O)c1cccc(C(F)(F)F)c1; 1.460
methyl: CCNS(=O)(=O)c1cccc(C(F)(F)F)c1; 1.463
ethyl: CCCNS(=O)(=O)c1cccc(C(F)(F)F)c1; 1.463
cyclopropyl: O=S(=O)(NCC1CC1)c1cccc(C(F)(F)F)c1; 1.464
vinyl: C=CCNS(=O)(=O)c1cccc(C(F)(F)F)c1; 1.464
amino: NCNS(=O)(=O)c1cccc(C(F)(F)F)c1; 1.475

## Length of the C-O bond

substituent: molecule; length of the C-O bond (Å)
dimethylamino: CN(C)N(C(=O)O)C(=O)O; 1.316
ethyl: CCN(C(=O)O)C(=O)O; 1.319
tert-butyl: CC(C)(C)N(C(=O)O)C(=O)O; 1.321
2-furyl: O=C(O)N(C(=O)O)c1ccco1; 1.331
propargyl: C#CCN(C(=O)O)C(=O)O; 1.335
H: O=C(O)NC(=O)O; 1.336

## Length of the C=O bond

substituent: molecule; length of the C=O bond (Å)
cyano: N#CCC(=O)Cc1ccc(C(F)(F)F)cc1; 1.205
carboxy: O=C(O)CC(=O)Cc1ccc(C(F)(F)F)cc1; 1.209
cyanomethyl: N#CCCC(=O)Cc1ccc(C(F)(F)F)cc1; 1.210
H: CC(=O)Cc1ccc(C(F)(F)F)cc1; 1.210
isopropyl: CC(C)CC(=O)Cc1ccc(C(F)(F)F)cc1; 1.211
methoxymethyl: COCCC(=O)Cc1ccc(C(F)(F)F)cc1; 1.211
2-hydroxyethyl: O=C(CCCO)Cc1ccc(C(F)(F)F)cc1; 1.211
hydroxy: O=C(CO)Cc1ccc(C(F)(F)F)cc1; 1.212